Distorted molecules: calculated positions (Å) and forces (eV/Å, ±0.009); atoms in the order of the SMILES, hydrogens last

**C#CCc1ccc(C(C)(C)C)cc1**

Energy above the relaxed shape: 3.979 eV

atom x y z Fx Fy Fz
C1 -4.318 -2.893 -1.297 -2.926 0.310 -0.698
C2 -3.179 -3.113 -1.083 2.819 0.310 0.769
C3 -1.769 -3.234 -0.761 1.937 -2.737 0.785
C4 -0.953 -2.014 -0.324 -9.217 3.402 -5.597
C5 0.200 -2.017 0.133 8.590 -1.565 4.938
C6 1.021 -0.907 0.576 -8.903 1.726 -4.756
C7 0.474 0.338 0.213 0.993 -0.585 0.134
C8 1.243 1.596 0.522 0.473 1.498 -3.616
C9 1.473 2.493 -0.922 10.260 -8.179 5.050
C10 2.614 1.365 1.084 1.548 -1.005 1.459
C11 0.443 2.485 1.381 2.820 0.369 3.807
C12 -0.796 0.441 -0.490 2.667 -2.742 1.997
C13 -1.501 -0.669 -0.755 -1.145 -2.927 0.082
H14 -5.349 -2.765 -1.534 0.153 0.002 0.071
H15 -1.667 -3.973 0.134 -0.277 0.924 -1.527
H16 -1.247 -3.787 -1.646 -0.746 1.052 1.458
H17 0.613 -2.993 0.395 0.149 -0.058 -0.117
H18 1.904 -1.041 0.894 6.164 -0.908 2.570
H19 0.682 2.636 -1.313 -10.204 2.156 -5.248
H20 2.047 3.279 -0.667 1.500 2.931 0.793
H21 2.190 1.791 -1.585 -1.821 1.541 1.195
H22 3.262 0.677 0.428 -0.944 1.159 0.886
H23 3.197 2.317 1.331 -0.928 -1.163 -0.617
H24 2.483 0.834 2.092 0.372 0.586 -1.213
H25 1.026 3.418 1.610 -0.610 -0.679 -0.229
H26 0.267 1.988 2.373 0.183 0.373 -0.642
H27 -0.474 2.738 1.048 -2.964 0.835 -1.499
H28 -1.171 1.354 -0.651 -1.250 3.253 -0.912
H29 -2.510 -0.659 -1.261 1.308 0.125 0.675

**C#CC[C@@H]1C[C@@H]1c1ccc(C(F)(F)F)cc1**

Energy above the relaxed shape: 0.686 eV

atom x y z Fx Fy Fz
C1 1.400 2.971 -1.954 -0.042 -0.013 0.018
C2 0.364 2.688 -1.405 0.024 0.002 -0.011
C3 -0.909 2.334 -0.776 -0.012 0.031 -0.024
C4 -1.680 1.317 -1.584 0.019 0.020 -0.001
C5 -2.757 0.514 -0.916 -0.077 0.001 -0.015
C6 -1.482 -0.160 -1.345 -0.235 -0.030 0.085
C7 -0.498 -0.648 -0.338 1.693 0.623 -1.572
C8 0.909 -0.536 -0.729 -3.329 -4.494 9.824
C9 1.803 -1.052 0.298 -0.415 1.048 -2.223
C10 1.375 -1.593 1.506 -0.238 0.172 -0.385
C11 2.375 -2.049 2.523 0.074 0.016 -0.040
F12 2.658 -1.082 3.409 -0.013 -0.003 0.000
F13 3.534 -2.410 1.964 0.005 -0.006 0.003
F14 1.930 -3.096 3.228 -0.022 0.017 -0.012
C15 0.018 -1.667 1.797 -0.040 -0.007 0.035
C16 -0.910 -1.196 0.876 0.475 0.060 -0.171
H17 2.315 3.228 -2.427 0.014 0.006 -0.004
H18 -0.718 1.944 0.225 0.007 -0.010 0.022
H19 -1.508 3.239 -0.656 0.008 -0.016 -0.001
H20 -1.855 1.605 -2.612 -0.001 0.000 -0.006
H21 -2.893 0.677 0.144 0.006 -0.007 -0.013
H22 -3.663 0.303 -1.463 -0.005 0.009 0.002
H23 -1.549 -0.775 -2.233 -0.010 0.007 0.007
H24 1.200 -0.153 -1.550 2.015 2.632 -5.650
H25 2.859 -0.996 0.075 0.105 -0.089 0.193
H26 -0.312 -2.096 2.732 0.003 0.000 0.000
H27 -1.965 -1.262 1.100 -0.009 0.032 -0.063

**CC#C[C@@H](CN)COC(F)(F)F**

Energy above the relaxed shape: 0.369 eV

atom x y z Fx Fy Fz
C1 0.075 -3.816 0.979 5.886 1.569 0.680
C2 0.299 -2.456 0.496 0.075 0.008 0.008
C3 0.502 -1.335 0.100 0.013 0.055 -0.016
C4 0.706 0.033 -0.385 -0.027 -0.006 -0.008
C5 0.036 0.235 -1.748 0.007 0.002 0.012
N6 -1.396 -0.013 -1.644 0.007 0.016 -0.006
C7 0.179 1.011 0.652 0.021 -0.002 -0.006
O8 0.578 2.323 0.209 0.001 0.012 0.003
C9 0.155 3.332 0.973 0.009 -0.034 0.014
F10 -1.178 3.404 1.047 -0.007 0.005 0.001
F11 0.602 4.464 0.456 0.001 0.004 0.002
F12 0.600 3.244 2.234 -0.007 0.011 -0.017
H13 0.688 -4.525 0.427 0.094 0.031 0.021
H14 0.333 -3.893 2.034 0.103 0.021 0.005
H15 -0.843 -4.067 0.877 -6.165 -1.679 -0.697
H16 1.777 0.209 -0.502 0.003 0.005 0.000
H17 0.546 -0.406 -2.474 -0.004 -0.002 -0.006
H18 0.185 1.270 -2.052 -0.002 -0.005 0.003
H19 -1.567 -0.999 -1.498 -0.002 -0.009 0.000
H20 -1.866 0.252 -2.498 0.003 -0.003 0.004
H21 -0.905 0.956 0.703 -0.007 -0.003 0.001
H22 0.621 0.812 1.627 -0.002 0.006 0.002

**COc1ccc([C@@H]2C(=O)NC(=O)[C@H]2N(C)C)cc1**

Energy above the relaxed shape: 2.811 eV

atom x y z Fx Fy Fz
C1 0.285 -5.029 -2.213 0.636 -1.972 -3.522
O2 0.299 -3.699 -2.750 0.705 0.620 2.566
C3 0.470 -2.698 -1.712 -0.339 -0.020 -6.071
C4 0.478 -2.955 -0.437 -0.277 -1.517 3.893
C5 0.582 -1.866 0.450 0.110 -0.670 -0.699
C6 0.712 -0.603 0.022 0.073 1.041 -2.236
C7 0.763 0.552 0.931 -1.629 2.148 -2.146
C8 0.947 0.285 2.343 2.805 -0.725 2.615
O9 1.842 -0.390 2.886 -2.121 1.053 -1.073
N10 0.079 1.091 3.059 0.560 -0.588 0.927
C11 -0.790 1.790 2.273 -5.089 3.209 4.488
O12 -1.718 2.545 2.778 3.620 -2.410 -1.858
C13 -0.680 1.475 0.868 6.218 0.902 0.500
N14 -0.606 2.544 -0.045 0.862 1.162 -0.528
C15 0.259 3.730 0.415 -0.738 -3.075 0.438
C16 -1.956 2.954 -0.527 2.787 0.953 4.138
C17 0.698 -0.363 -1.411 0.282 3.763 1.442
C18 0.580 -1.363 -2.275 -0.305 -3.262 1.339
H19 -0.557 -5.207 -1.573 -0.427 -0.016 0.314
H20 1.228 -5.413 -1.739 -0.635 0.964 -0.224
H21 0.178 -5.724 -3.208 0.036 1.632 2.474
H22 0.350 -3.973 -0.007 0.214 0.964 -0.518
H23 0.605 -2.017 1.471 -0.002 -0.670 1.910
H24 1.492 1.320 0.595 -0.055 -0.666 0.282
H25 0.132 1.078 4.097 -0.398 0.324 -1.306
H26 -1.359 0.815 0.618 -3.720 -3.151 -1.359
H27 1.270 3.452 0.776 -0.489 -0.235 -0.852
H28 0.258 4.378 -0.394 0.437 1.282 -1.354
H29 -0.171 4.182 1.260 -0.949 0.899 1.123
H30 -2.461 2.159 -0.862 -1.677 -2.837 -1.694
H31 -1.823 3.734 -1.150 0.305 2.143 -2.760
H32 -2.483 3.375 0.299 -0.788 0.213 0.838
H33 0.747 0.744 -1.744 -0.035 -2.008 0.468
H34 0.524 -1.342 -3.313 0.021 0.552 -1.558

**CC(=O)NC[C@@](N)(O)C(C)(C)C**

Energy above the relaxed shape: 1.705 eV

atom x y z Fx Fy Fz
C1 -1.630 -2.613 3.026 -1.338 1.260 1.356
C2 -1.346 -1.985 1.691 0.863 -3.292 -2.407
O3 -1.221 -2.775 0.651 -0.546 3.323 3.468
N4 -1.168 -0.649 1.674 0.185 -2.942 -3.187
C5 -0.950 -0.019 0.403 -1.478 3.731 -0.008
C6 0.491 0.053 -0.132 -2.538 -3.682 -2.338
N7 1.384 0.235 0.863 1.998 -0.004 3.242
O8 0.640 -1.299 -0.781 0.762 1.125 0.044
C9 0.666 1.020 -1.252 -2.401 2.606 -0.876
C10 0.555 2.487 -0.759 -0.199 -2.036 5.049
C11 1.984 0.856 -1.888 0.469 -0.141 -3.098
C12 -0.460 0.916 -2.322 4.645 -1.876 -2.183
H13 -2.683 -3.030 2.977 1.247 0.472 0.245
H14 -1.555 -1.831 3.891 -0.282 -1.438 -1.482
H15 -0.944 -3.423 3.240 0.070 -0.083 -0.167
H16 -1.188 -0.195 2.510 -0.050 1.653 2.287
H17 -1.724 -0.326 -0.317 0.906 -0.814 0.078
H18 -1.317 1.040 0.525 0.635 -0.687 0.286
H19 2.351 0.134 0.577 -0.229 0.137 -0.276
H20 1.259 -0.478 1.585 -0.011 0.360 -0.225
H21 0.051 -1.900 -0.317 -0.307 -0.374 0.040
H22 0.731 3.156 -1.496 0.498 2.030 -2.323
H23 -0.393 2.751 -0.189 0.726 -0.469 -1.166
H24 1.300 2.604 0.087 -0.406 0.173 -1.144
H25 2.783 1.058 -1.230 1.044 0.050 0.705
H26 2.054 -0.136 -2.346 0.258 -0.047 0.499
H27 2.131 1.527 -2.798 -0.394 -0.379 1.300
H28 -1.365 1.171 -1.988 -3.486 0.805 1.325
H29 -0.425 -0.092 -2.797 -0.404 0.548 0.557
H30 -0.172 1.592 -3.147 -0.238 -0.008 0.402

**C[S@@](=O)CC(=O)SCBr**

Energy above the relaxed shape: 0.517 eV

atom x y z Fx Fy Fz
C1 -1.700 -0.753 1.107 0.020 0.706 0.013
S2 -2.218 0.531 -0.098 -2.333 -8.933 -3.340
O3 -1.925 1.772 0.368 2.274 7.713 3.063
C4 -1.003 0.008 -1.430 0.157 0.509 0.296
C5 0.380 -0.199 -0.886 -0.143 -0.138 -0.197
O6 0.844 -1.296 -0.681 0.035 0.040 0.037
S7 1.230 1.307 -0.502 0.065 0.046 0.002
C8 2.699 0.592 0.208 0.007 -0.004 0.012
Br9 2.496 0.127 2.085 0.004 -0.003 0.013
H10 -2.422 -0.686 1.916 0.011 -0.026 0.071
H11 -0.710 -0.475 1.463 0.051 -0.118 0.129
H12 -1.693 -1.756 0.684 -0.050 0.146 -0.194
H13 -1.061 0.851 -2.117 0.107 -0.006 -0.098
H14 -1.336 -0.908 -1.915 -0.188 0.049 0.189
H15 2.946 -0.328 -0.311 -0.016 0.019 0.005
H16 3.496 1.322 0.149 0.000 -0.001 0.000

**NC(=O)/C(Cc1ccc(Cl)cc1)=N/O**

Energy above the relaxed shape: 10.908 eV

atom x y z Fx Fy Fz
N1 -2.919 -0.530 -2.025 11.754 13.143 -7.470
C2 -2.506 -0.169 -0.955 6.244 3.420 2.110
O3 -2.956 -0.593 0.002 -2.099 -1.802 8.534
C4 -1.061 0.827 -1.013 -11.235 -8.689 12.288
C5 -0.895 1.113 0.455 9.146 2.867 -3.481
C6 0.299 0.244 0.788 4.179 -0.693 0.739
C7 1.767 0.577 0.694 -8.209 1.812 -0.888
C8 2.668 -0.307 1.066 8.254 6.267 -3.669
C9 2.565 -1.464 1.470 -5.692 -10.981 4.328
Cl10 3.845 -2.848 1.872 -1.884 2.597 -0.739
C11 1.027 -1.869 1.690 8.266 11.662 -6.091
C12 0.067 -1.044 1.317 -3.657 1.099 0.039
N13 -0.917 1.383 -2.003 2.789 4.141 -8.514
O14 0.148 2.172 -1.643 3.887 5.059 -6.183
H15 -3.451 -1.068 -2.303 -12.193 -12.038 -5.178
H16 -2.429 0.108 -2.766 -1.513 -2.133 0.881
H17 -0.241 2.090 0.461 -2.177 -0.940 0.257
H18 -1.451 1.041 1.278 -3.744 -0.376 1.913
H19 2.042 1.508 0.259 0.178 0.521 -0.123
H20 3.698 0.051 0.715 -0.944 -0.536 0.989
H21 0.907 -2.629 2.072 -2.404 -13.564 6.638
H22 -1.038 -1.349 1.520 2.001 0.483 -0.502
H23 0.454 2.581 -2.627 -0.950 -1.318 4.124